Geometry and vibrations, computed (gas phase, Å, at the energy minimum):

C[Si](C)(C)C[Si](C)(C)OB(O[C@H](O)C1CCC1)c1[nH]ncc1O, C14H29BN2O4Si2

52
C[Si](C)(C)C[Si](C)(C)OB(O[C@H](O)C1CCC1)c1[nH]ncc1O
C -4.594 0.571 1.481
Si -3.260 -0.656 1.029
C -1.817 -0.445 2.197
C -3.956 -2.384 1.184
C -2.735 -0.334 -0.746
Si -1.261 -1.184 -1.483
C -1.121 -0.759 -3.288
C -1.325 -3.029 -1.231
O 0.064 -0.580 -0.684
B 1.411 -0.438 -0.823
O 2.082 0.465 -0.035
C 1.387 1.210 0.970
O 0.405 2.024 0.405
C 2.400 2.065 1.679
C 1.904 3.063 2.747
C 2.971 4.058 2.237
C 3.033 3.252 0.919
C 2.329 -1.194 -1.798
N 2.040 -2.233 -2.644
N 3.080 -2.655 -3.360
C 4.096 -1.872 -2.995
C 3.681 -0.950 -2.021
O 4.462 -0.019 -1.437
H -4.225 1.596 1.418
H -5.452 0.485 0.813
H -4.947 0.407 2.500
H -2.128 -0.644 3.224
H -0.997 -1.124 1.956
H -1.429 0.576 2.163
H -4.784 -2.537 0.489
H -4.340 -2.545 2.193
H -3.210 -3.154 0.988
H -3.597 -0.570 -1.382
H -2.577 0.746 -0.865
H -1.102 0.323 -3.423
H -1.984 -1.145 -3.835
H -0.223 -1.163 -3.755
H -0.574 -3.566 -1.812
H -2.301 -3.416 -1.530
H -1.172 -3.286 -0.183
H 0.932 0.489 1.655
H -0.268 1.433 0.055
H 3.171 1.410 2.087
H 0.899 3.406 2.508
H 1.948 2.753 3.788
H 2.693 5.107 2.174
H 3.898 3.968 2.800
H 4.007 3.097 0.460
H 2.339 3.644 0.179
H 1.170 -2.719 -2.738
H 5.069 -1.996 -3.435
H 3.909 0.448 -0.796

Vibrational wavenumbers, cm⁻¹: 17, 20, 24, 32, 40, 48, 60, 72, 83, 98, 108, 130, 138, 140, 147, 148, 164, 168, 171, 174, 179, 189, 201, 213, 218, 230, 240, 254, 266, 284, 294, 319, 331, 352, 386, 450, 466, 514, 541, 559, 567, 578, 604, 605, 634, 648, 679, 684, 691, 694, 697, 702, 704, 714, 727, 739, 756, 770, 774, 782, 801, 810, 827, 850, 854, 859, 868, 887, 906, 912, 939, 949, 957, 976, 991, 1009, 1026, 1081, 1085, 1117, 1136, 1141, 1184, 1208, 1225, 1235, 1238, 1262, 1263, 1276, 1281, 1289, 1290, 1296, 1300, 1302, 1304, 1312, 1327, 1360, 1381, 1399, 1413, 1437, 1454, 1454, 1458, 1460, 1462, 1464, 1469, 1471, 1475, 1478, 1481, 1484, 1485, 1492, 1520, 1583, 1596, 2996, 3021, 3024, 3028, 3029, 3029, 3036, 3046, 3068, 3073, 3074, 3078, 3102, 3105, 3106, 3108, 3109, 3109, 3109, 3114, 3119, 3120, 3122, 3133, 3143, 3269, 3688, 3713, 3809
Zero-point energy: 269.5 kcal/mol
Entropy at 298.15 K (vibrations below 60 cm^-1 counted as 60): 784.9 J/(mol K)
Rotational constants (GHz): 0.230, 0.170, 0.107

C[Si](C)(C)C[Si](C)(C)c1ccccc1, C12H22Si2

36
C[Si](C)(C)C[Si](C)(C)c1ccccc1
C 0.906 2.087 1.521
Si -0.540 0.928 1.787
C -1.912 1.393 0.608
C -1.152 1.136 3.543
C -0.035 -0.863 1.548
Si 0.946 -1.361 0.035
C 2.719 -0.791 0.176
C 0.922 -3.222 -0.140
C 0.159 -0.602 -1.487
C -1.071 -1.081 -1.958
C -1.719 -0.483 -3.032
C -1.147 0.616 -3.664
C 0.078 1.103 -3.224
C 0.722 0.496 -2.149
H 1.231 2.087 0.479
H 1.760 1.819 2.144
H 0.618 3.109 1.774
H -2.762 0.714 0.696
H -2.269 2.401 0.829
H -1.577 1.373 -0.430
H -1.487 2.159 3.727
H -1.991 0.469 3.746
H -0.366 0.909 4.264
H 0.534 -1.180 2.430
H -0.958 -1.455 1.558
H 3.285 -1.071 -0.715
H 3.198 -1.266 1.034
H 2.804 0.287 0.307
H 1.320 -3.698 0.757
H 1.525 -3.542 -0.991
H -0.092 -3.598 -0.290
H -1.538 -1.930 -1.474
H -2.669 -0.870 -3.374
H -1.651 1.087 -4.497
H 0.532 1.951 -3.717
H 1.677 0.889 -1.822

Vibrational wavenumbers, cm⁻¹: 35, 42, 46, 80, 115, 125, 149, 156, 160, 162, 171, 181, 186, 199, 208, 213, 225, 235, 241, 292, 324, 372, 397, 476, 573, 605, 627, 636, 674, 676, 691, 699, 701, 711, 712, 740, 745, 757, 769, 776, 810, 838, 852, 862, 864, 870, 886, 933, 992, 1009, 1010, 1015, 1050, 1071, 1095, 1139, 1174, 1208, 1283, 1286, 1287, 1292, 1294, 1298, 1356, 1396, 1456, 1458, 1459, 1461, 1462, 1464, 1468, 1470, 1472, 1477, 1479, 1522, 1615, 1638, 2998, 3023, 3023, 3023, 3025, 3029, 3049, 3101, 3104, 3106, 3106, 3108, 3108, 3110, 3111, 3115, 3124, 3156, 3164, 3182, 3191, 3204
Zero-point energy: 190.3 kcal/mol
Entropy at 298.15 K (vibrations below 60 cm^-1 counted as 60): 587.0 J/(mol K)
Rotational constants (GHz): 0.662, 0.421, 0.340

C[Si](C)(C)C[Si](C)(C)c1cnncn1, C9H19N3Si2

33
C[Si](C)(C)C[Si](C)(C)c1cnncn1
C -0.483 -0.290 -2.127
Si 0.419 -1.564 -1.096
C -0.295 -3.252 -1.453
C 2.233 -1.563 -1.549
C 0.231 -1.201 0.735
Si 0.425 0.544 1.340
C 0.367 0.629 3.201
C 1.963 1.388 0.700
C -1.077 1.515 0.706
C -1.021 2.771 0.087
N -2.096 3.418 -0.351
N -3.284 2.839 -0.183
C -3.316 1.653 0.419
N -2.278 0.948 0.876
H -1.542 -0.244 -1.866
H -0.067 0.711 -2.003
H -0.412 -0.545 -3.186
H 0.213 -4.024 -0.873
H -1.356 -3.291 -1.201
H -0.193 -3.507 -2.509
H 2.777 -2.316 -0.976
H 2.366 -1.795 -2.607
H 2.703 -0.597 -1.360
H -0.771 -1.516 1.047
H 0.938 -1.838 1.279
H 0.442 1.659 3.553
H -0.571 0.212 3.568
H 1.187 0.061 3.643
H 2.071 2.384 1.131
H 1.955 1.489 -0.386
H 2.852 0.815 0.971
H -0.080 3.282 -0.073
H -4.301 1.223 0.543

Vibrational wavenumbers, cm⁻¹: 29, 33, 39, 83, 108, 113, 146, 156, 160, 168, 172, 175, 188, 200, 201, 209, 221, 229, 237, 287, 312, 340, 378, 474, 575, 608, 638, 662, 674, 686, 697, 702, 704, 744, 757, 765, 774, 779, 805, 812, 841, 857, 863, 869, 887, 926, 990, 1000, 1016, 1057, 1079, 1122, 1198, 1247, 1287, 1289, 1289, 1293, 1298, 1329, 1395, 1456, 1459, 1460, 1461, 1462, 1467, 1470, 1472, 1474, 1476, 1479, 1514, 1581, 3010, 3023, 3025, 3026, 3027, 3028, 3064, 3104, 3106, 3107, 3108, 3109, 3110, 3111, 3113, 3116, 3118, 3184, 3198
Zero-point energy: 167.4 kcal/mol
Entropy at 298.15 K (vibrations below 60 cm^-1 counted as 60): 586.9 J/(mol K)
Rotational constants (GHz): 0.736, 0.383, 0.322

C[Si](C)(C)C[Si](C)(C)c1nccc2cc(C(N)=O)ccc12, C16H24N2OSi2

45
C[Si](C)(C)C[Si](C)(C)c1nccc2cc(C(N)=O)ccc12
C -3.620 1.944 -1.622
Si -2.529 1.017 -0.418
C -3.555 0.453 1.039
C -1.832 -0.490 -1.280
C -1.153 2.173 0.128
Si -0.066 1.696 1.574
C -0.991 1.846 3.181
C 1.435 2.812 1.671
C 0.471 -0.118 1.380
N -0.017 -0.925 2.315
C 0.273 -2.253 2.261
C 1.044 -2.822 1.286
C 1.570 -2.002 0.262
C 2.346 -2.522 -0.801
C 2.818 -1.692 -1.789
C 3.652 -2.181 -2.932
N 3.566 -3.514 -3.214
O 4.381 -1.432 -3.554
C 2.541 -0.305 -1.738
C 1.788 0.214 -0.720
C 1.282 -0.618 0.310
H -4.435 1.313 -1.980
H -4.062 2.827 -1.156
H -3.050 2.277 -2.491
H -2.972 -0.188 1.704
H -3.927 1.296 1.623
H -4.418 -0.120 0.694
H -1.101 -0.220 -2.044
H -1.347 -1.170 -0.578
H -2.639 -1.040 -1.770
H -1.611 3.137 0.384
H -0.527 2.366 -0.750
H -1.324 2.876 3.322
H -1.858 1.191 3.217
H -0.342 1.580 4.015
H 2.098 2.489 2.476
H 1.114 3.831 1.896
H 2.019 2.845 0.752
H -0.153 -2.854 3.053
H 1.241 -3.886 1.287
H 2.579 -3.579 -0.800
H 2.763 -4.036 -2.919
H 4.030 -3.814 -4.052
H 2.944 0.323 -2.521
H 1.574 1.273 -0.703

Vibrational wavenumbers, cm⁻¹: 20, 21, 29, 52, 74, 86, 98, 105, 125, 142, 143, 152, 162, 166, 180, 188, 192, 198, 208, 223, 231, 235, 243, 252, 256, 324, 334, 362, 380, 392, 422, 460, 508, 541, 545, 565, 577, 587, 609, 639, 661, 669, 678, 687, 696, 700, 702, 718, 742, 756, 760, 770, 776, 808, 813, 827, 834, 846, 856, 862, 864, 868, 887, 913, 921, 985, 998, 999, 1015, 1069, 1074, 1094, 1136, 1165, 1184, 1244, 1286, 1286, 1289, 1291, 1294, 1297, 1316, 1352, 1383, 1397, 1399, 1423, 1452, 1455, 1458, 1459, 1463, 1467, 1469, 1471, 1473, 1480, 1492, 1530, 1594, 1619, 1627, 1670, 1759, 3002, 3021, 3022, 3023, 3028, 3033, 3053, 3102, 3103, 3104, 3107, 3107, 3108, 3111, 3112, 3122, 3145, 3174, 3175, 3193, 3201, 3217, 3600, 3731
Zero-point energy: 229.0 kcal/mol
Entropy at 298.15 K (vibrations below 60 cm^-1 counted as 60): 698.0 J/(mol K)
Rotational constants (GHz): 0.393, 0.162, 0.150

C[Si](C)(C)C[Si@](C)(CCl)[C@]1(B(O)O)SCCc2c(Cl)nnnc21, C12H22BCl2N3O2SSi2

45
C[Si](C)(C)C[Si@](C)(CCl)[C@]1(B(O)O)SCCc2c(Cl)nnnc21
C 0.420 4.371 1.158
Si 1.079 3.060 0.003
C 0.478 3.421 -1.732
C 2.947 3.089 0.037
C 0.461 1.394 0.617
Si 0.477 -0.051 -0.533
C 2.135 -0.290 -1.355
C -0.812 0.157 -1.896
Cl -2.405 0.693 -1.264
C 0.066 -1.726 0.372
B 1.117 -1.873 1.590
O 0.932 -1.229 2.761
O 2.244 -2.611 1.438
S 0.355 -2.979 -0.922
C -0.784 -4.253 -0.353
C -2.210 -3.743 -0.422
C -2.392 -2.506 0.405
C -3.639 -2.097 0.861
Cl -5.058 -2.903 0.317
N -3.850 -1.101 1.710
N -2.799 -0.473 2.208
N -1.592 -0.734 1.775
C -1.355 -1.677 0.837
H -0.670 4.390 1.145
H 0.737 4.181 2.184
H 0.778 5.362 0.874
H 0.953 2.777 -2.475
H -0.603 3.296 -1.813
H 0.714 4.452 -2.001
H 3.321 4.071 -0.257
H 3.320 2.880 1.041
H 3.384 2.353 -0.639
H 1.055 1.140 1.502
H -0.567 1.524 0.967
H 2.146 -1.144 -2.032
H 2.390 0.599 -1.935
H 2.919 -0.437 -0.610
H -0.495 0.911 -2.614
H -0.978 -0.776 -2.431
H 0.089 -0.750 2.755
H 2.243 -3.066 0.589
H -0.517 -4.551 0.662
H -0.642 -5.107 -1.012
H -2.484 -3.541 -1.459
H -2.901 -4.504 -0.055

Vibrational wavenumbers, cm⁻¹: 26, 27, 34, 44, 60, 72, 82, 88, 98, 108, 124, 144, 148, 158, 161, 172, 175, 176, 190, 197, 211, 212, 219, 227, 233, 241, 248, 260, 278, 301, 317, 332, 357, 381, 400, 445, 493, 527, 541, 575, 592, 601, 611, 623, 624, 657, 660, 678, 700, 703, 710, 717, 720, 758, 763, 772, 778, 778, 788, 803, 809, 835, 846, 861, 864, 868, 876, 882, 911, 979, 998, 1028, 1037, 1040, 1063, 1084, 1128, 1135, 1154, 1174, 1206, 1218, 1242, 1280, 1288, 1290, 1295, 1299, 1316, 1335, 1344, 1379, 1400, 1439, 1455, 1460, 1463, 1463, 1465, 1467, 1472, 1473, 1475, 1476, 1481, 1538, 1558, 3020, 3023, 3025, 3027, 3028, 3044, 3052, 3076, 3081, 3088, 3101, 3106, 3106, 3109, 3110, 3111, 3115, 3119, 3123, 3138, 3650, 3773
Zero-point energy: 213.4 kcal/mol
Entropy at 298.15 K (vibrations below 60 cm^-1 counted as 60): 758.2 J/(mol K)
Rotational constants (GHz): 0.272, 0.141, 0.120

C[Si](C)(C)C[Si@](C)(CCl)[C@@]1(B(O)O)SCCc2c(Cl)nnnc21, C12H22BCl2N3O2SSi2

45
C[Si](C)(C)C[Si@](C)(CCl)[C@@]1(B(O)O)SCCc2c(Cl)nnnc21
C 3.511 2.553 -0.030
Si 1.673 2.870 0.062
C 1.252 4.342 -1.007
C 1.205 3.257 1.834
C 0.714 1.394 -0.601
Si 0.431 -0.088 0.470
C -0.695 0.243 1.921
C 2.076 -0.694 1.166
Cl 3.212 -1.117 -0.156
C -0.354 -1.571 -0.516
B 0.182 -1.601 -2.042
O 1.098 -2.510 -2.447
O -0.292 -0.733 -2.965
S 0.124 -3.064 0.405
C -1.163 -4.167 -0.204
C -2.523 -3.704 0.280
C -2.799 -2.275 -0.081
C -4.085 -1.748 -0.065
Cl -5.395 -2.698 0.517
N -4.414 -0.531 -0.475
N -3.465 0.244 -0.967
N -2.212 -0.143 -0.967
C -1.836 -1.353 -0.500
H 3.816 2.327 -1.053
H 4.059 3.439 0.295
H 3.827 1.717 0.593
H 1.491 4.145 -2.053
H 0.189 4.581 -0.947
H 1.812 5.225 -0.696
H 1.534 2.479 2.526
H 0.127 3.377 1.952
H 1.679 4.190 2.145
H 1.219 1.075 -1.520
H -0.276 1.751 -0.905
H -1.589 0.786 1.613
H -0.188 0.841 2.678
H -1.003 -0.696 2.384
H 2.547 0.099 1.748
H 1.983 -1.570 1.804
H 1.418 -3.035 -1.706
H -0.942 -0.128 -2.587
H -1.115 -4.201 -1.293
H -0.934 -5.159 0.180
H -3.310 -4.324 -0.155
H -2.592 -3.823 1.363

Vibrational wavenumbers, cm⁻¹: 22, 25, 34, 50, 69, 72, 75, 94, 102, 107, 121, 136, 148, 150, 161, 170, 174, 176, 188, 201, 207, 211, 219, 224, 227, 241, 247, 260, 275, 298, 314, 328, 360, 383, 399, 444, 491, 526, 539, 576, 598, 601, 604, 614, 621, 631, 661, 675, 700, 702, 710, 712, 721, 722, 750, 763, 773, 774, 788, 806, 816, 832, 846, 861, 863, 865, 877, 883, 912, 981, 995, 1027, 1036, 1038, 1061, 1082, 1104, 1125, 1145, 1179, 1201, 1221, 1240, 1277, 1287, 1291, 1293, 1300, 1314, 1325, 1344, 1380, 1403, 1444, 1454, 1456, 1458, 1462, 1465, 1468, 1470, 1473, 1475, 1476, 1478, 1536, 1556, 3020, 3023, 3025, 3028, 3030, 3042, 3050, 3063, 3075, 3086, 3102, 3107, 3108, 3110, 3110, 3113, 3118, 3122, 3123, 3130, 3747, 3786
Zero-point energy: 213.2 kcal/mol
Entropy at 298.15 K (vibrations below 60 cm^-1 counted as 60): 760.2 J/(mol K)
Rotational constants (GHz): 0.287, 0.128, 0.108